**Electron affinities of radicals (computed, isolated molecules, 298.15 K, from a machine-learned potential, ±0.02 eV)**

{"radical": "COC(=O)[CH]C(C=O)CN", "anion": "COC(=O)[CH-]C(C=O)CN", "electron_affinity_ev": 2.009}
{"radical": "COC(=O)C[C](C=O)CN", "anion": "COC(=O)C[C-](C=O)CN", "electron_affinity_ev": 2.068}
{"radical": "COC(=O)CC(C=O)C[NH]", "anion": "COC(=O)CC(C=O)C[NH-]", "electron_affinity_ev": 1.419}
{"radical": "COC(=O)[CH]C(CN)B(O)O", "anion": "COC(=O)[CH-]C(CN)B(O)O", "electron_affinity_ev": 2.006}
{"radical": "COC(=O)CC(CN)B([O])O", "anion": "COC(=O)CC(CN)B([O-])O", "electron_affinity_ev": 3.392}
{"radical": "COC(=O)[CH]C(CN)SC", "anion": "COC(=O)[CH-]C(CN)SC", "electron_affinity_ev": 1.980}
{"radical": "COC(=O)CC(C[NH])SC", "anion": "COC(=O)CC(C[NH-])SC", "electron_affinity_ev": 1.255}
{"radical": "COC(C)C[NH]", "anion": "COC(C)C[NH-]", "electron_affinity_ev": 0.831}
{"radical": "COC([CH]C(=O)O)CN", "anion": "COC([CH-]C(=O)O)CN", "electron_affinity_ev": 2.222}
{"radical": "COC(CN)CC([O])=O", "anion": "COC(CN)CC(=O)[O-]", "electron_affinity_ev": 3.620}